## Effects of one substituent, calculated (gas phase, 298.15 K, from a machine-learned potential, ±0.5 kcal/mol)

### Bond dissociation enthalpy

substituent,molecule,product,bond dissociation enthalpy (kcal/mol)
methoxy,CC#CNC(=O)NOC,CC#C[NH] + CON[C]=O,76.6
H,CC#CNC(N)=O,CC#C[NH] + N[C]=O,78.0
propargyl,C#CCNC(=O)NC#CC,C#CCN[C]=O + CC#C[NH],78.3
4-pyridyl,CC#CNC(=O)Nc1ccncc1,CC#C[NH] + O=[C]Nc1ccncc1,78.9
nitro,CC#CNC(=O)N[N+](=O)[O-],CC#C[NH] + O=[C]N[N+](=O)[O-],79.5

### Deprotonation enthalpy

substituent,molecule,product,deprotonation enthalpy (kcal/mol)
nitro,O=C(NC(S)[N+](=O)[O-])c1ccccc1,O=C(N[C-](S)[N+](=O)[O-])c1ccccc1,337.2
cyano,N#CC(S)NC(=O)c1ccccc1,N#C[C-](S)NC(=O)c1ccccc1,345.9
acetyl,CC(=O)C(S)NC(=O)c1ccccc1,CC(=O)[C-](S)NC(=O)c1ccccc1,346.7
carboxy,O=C(NC(S)C(=O)O)c1ccccc1,O=C(N[C-](S)C(=O)O)c1ccccc1,347.7
methoxycarbonyl,COC(=O)C(S)NC(=O)c1ccccc1,COC(=O)[C-](S)NC(=O)c1ccccc1,352.4